Pair of linked rings of single atoms of B and N, B12N12, calculated

Start (Å):
B 3.09 0.00 -0.02
B 2.47 1.50 0.01
B 1.46 2.59 0.03
B 0.03 2.90 -0.01
B -1.57 2.64 0.02
B -2.55 1.41 0.10
B -3.01 -0.06 0.05
B -2.61 -1.45 0.10
B -1.50 -2.77 -0.02
B 0.04 -2.92 -0.11
B 1.42 -2.52 0.04
B 2.54 -1.65 -0.09
N 6.14 -0.15 0.11
N 5.68 0.05 1.58
N 4.67 0.07 2.53
N 3.20 0.10 3.01
N 1.60 -0.06 2.72
N 0.58 0.00 1.45
N 0.15 -0.04 0.04
N 0.50 -0.02 -1.43
N 1.49 -0.14 -2.62
N 3.10 -0.01 -2.94
N 4.61 0.04 -2.55
N 5.62 -0.02 -1.58

Relaxed: B12N3, N3 and 3 N2 (nitrogen)
Energy released: 851 kcal/mol, ±2%

Relaxed positions (Å):
B (3.30, 0.45, 0.61); B (3.41, 1.98, 0.72); B (2.47, 2.98, -0.01); B (2.00, 1.36, -0.07); B (0.86, 0.44, -0.87); B (-0.52, -0.50, -1.27); B (-1.90, -1.41, -1.26); B (-2.99, -2.49, -1.25); B (-1.67, -3.13, -0.88); B (-0.41, -2.27, -0.56); B (0.70, -1.11, -0.30); B (2.11, -0.42, 0.08); N (6.70, -0.15, 1.63); N (6.08, 0.21, 2.56); N (5.46, 0.58, 3.49); N (2.15, 0.44, 4.92); N (2.08, 0.05, 3.90); N (-1.20, -0.39, 3.21); N (-1.25, 0.31, 2.37); N (0.01, 0.64, -2.20); N (0.44, 0.45, -3.36); N (0.78, 0.36, -4.42); N (3.73, 0.56, -3.21); N (4.81, 0.60, -3.40)

Heated to 2200 K, 1.5 ps at each temperature: B12N4 and 4 N2

* * *

Spider of single atoms of C and O, C23O16

Start (Å):
C 1.55 0.03 0.02
C 0.91 1.14 0.01
C -0.36 1.19 -0.03
C -1.20 0.59 0.02
C -1.18 -0.56 0.05
C -0.34 -1.46 0.01
C 0.88 -1.09 -0.05
O 2.65 1.13 0.79
O 3.58 1.56 1.07
O 4.49 1.93 0.08
O 5.40 2.29 -0.90
C 1.11 2.61 0.76
C 1.52 3.75 1.22
C 1.85 4.65 0.08
C 2.07 5.39 -0.90
O -1.19 2.61 0.67
O -1.47 3.56 1.19
O -2.00 4.50 0.04
O -2.23 5.36 -0.87
C -2.65 1.05 0.73
C -3.63 1.47 1.19
C -4.57 1.78 0.04
C -5.33 2.18 -0.97
O -2.61 -1.18 0.66
O -3.62 -1.63 1.13
O -4.56 -1.92 0.13
O -5.26 -2.25 -0.96
C -0.97 -2.54 0.68
C -1.62 -3.61 1.17
C -1.85 -4.61 0.13
C -2.23 -5.38 -0.94
O 1.17 -2.60 0.72
O 1.62 -3.65 1.05
O 2.00 -4.39 0.11
O 2.17 -5.37 -0.88
C 2.62 -1.08 0.64
C 3.71 -1.49 1.05
C 4.48 -1.85 0.14
C 5.34 -2.18 -0.94

Relaxed: C23 and 8 O2 (oxygen)
Energy released: 1341 kcal/mol, ±2%

Relaxed positions (Å):
C (1.51, 0.01, 0.40); C (0.84, 1.25, 0.35); C (-0.55, 0.90, 0.39); C (-1.97, 0.78, 0.42); C (-1.09, -0.34, 0.46); C (-0.40, -1.59, 0.51); C (0.96, -1.24, 0.47); O (4.45, 1.39, 1.18); O (4.86, 2.50, 1.41); O (6.92, 3.43, -0.67); O (7.54, 4.00, -1.53); C (1.40, 2.50, 0.29); C (1.93, 3.62, 0.24); C (2.50, 4.82, 0.20); C (3.06, 5.98, 0.17); O (-1.65, 4.27, 0.38); O (-0.98, 5.24, 0.63); O (-2.83, 7.51, -0.81); O (-2.78, 7.53, -2.02); C (-3.18, 1.31, 0.43); C (-4.34, 1.79, 0.45); C (-5.54, 2.31, 0.47); C (-6.72, 2.80, 0.48); O (-4.18, -1.86, 0.57); O (-5.09, -2.07, 1.33); O (-7.48, -3.13, -0.61); O (-7.78, -3.30, -1.77); C (-0.94, -2.86, 0.59); C (-1.42, -4.00, 0.67); C (-1.92, -5.22, 0.75); C (-2.39, -6.42, 0.84); O (2.10, -4.43, 0.96); O (1.53, -5.46, 1.23); O (3.60, -6.81, -0.91); O (3.56, -7.69, -1.74); C (2.39, -1.12, 0.45); C (3.60, -1.64, 0.46); C (4.77, -2.15, 0.47); C (5.96, -2.66, 0.48)

* * *

Star of single atoms of H, Na and O, Na7H7O7

Start (Å):
O -0.07 6.58 -0.02
H -0.75 4.87 0.05
Na -1.27 2.96 0.06
O -1.77 1.11 0.01
H -2.41 -0.57 -0.00
Na -3.01 -2.35 -0.11
O -3.45 -4.16 0.12
H -1.67 -3.80 0.07
Na -0.19 -2.62 -0.01
O 1.37 -1.53 -0.03
H 2.88 -0.46 -0.09
Na 4.42 0.80 -0.12
O 6.02 1.83 0.03
H 2.85 2.10 0.01
Na 0.82 2.00 0.03
O -2.85 2.06 0.07
H -4.79 2.12 -0.03
Na -4.43 0.67 0.09
O 1.80 -3.77 0.03
H 3.29 -4.93 0.06
Na 2.95 -2.37 0.02

Relaxed: Na7H6O7 and H
Energy released: 34.5 eV, ±2%

* * *

Tree of single atoms of H and O, H6O6

Start (Å):
H -0.08 -0.04 0.05
O -0.07 0.79 0.02
O -0.04 1.79 -0.00
H 0.05 2.71 0.05
O 0.07 3.70 -0.07
O -0.09 4.53 -0.12
H -1.87 1.87 -0.01
H -0.89 1.68 0.02
H 1.07 1.66 0.06
O 1.95 1.99 0.06
H -1.42 3.51 -0.02
O 1.36 3.53 -0.03

Relaxed: H2O2, 2 HO2 and H2 (hydrogen)
Energy released: 45.4 eV, ±2%